Calculated bond strengths (isolated molecules, 298.15 K, from a machine-learned potential, ±0.4 kcal/mol)

CCN=C=N

bond: radicals formed | bond dissociation enthalpy (kcal/mol)
C-N: [CH2]C + [N]=C=N | 74.4
C-C: [CH3] + [CH2]N=C=N | 83.1
N-H: CCN=C=[N] + [H] | 88.3
C-H: C[CH]N=C=N + [H] | 91.5
C-H: [CH2]CN=C=N + [H] | 102.6

CCC(F)(F)F

C-C: [CH3] + [CH2]C(F)(F)F | 93.9
C-C: [CH2]C + F[C](F)F | 101.7
C-H: C[CH]C(F)(F)F + [H] | 101.8
C-H: [CH2]CC(F)(F)F + [H] | 102.9
C-F: CC[C](F)F + [F] | 128.0